**Proton affinities, computed (gas phase, 298.15 K, ±0.02 eV)**

**CC(C)CC=NO**

ion formed	atom	proton affinity (eV)
CC(C)CC=[NH+]O	N	8.920
CC(C)CC=N[OH2+]	O	7.933

**c1ccc(Cc2cccc(C3CC3)n2)cc1**

ion formed	atom	proton affinity (eV)
c1ccc(Cc2cccc(C3CC3)[nH+]2)cc1	N	10.225

**CC(=O)CCC1CC1**

ion formed	atom	proton affinity (eV)
CC(=[OH+])CCC1CC1	O	8.922

**COCCC(=O)SC**

ion formed	atom	proton affinity (eV)
COCCC(=[OH+])SC	O	9.255
COCCC(=O)[SH+]C	S	8.498

**CC(=O)CCC(=N)OCOc1ccccc1**

ion formed	atom	proton affinity (eV)
CC(=O)CCC(=[NH2+])OCOc1ccccc1	N	10.145

**O=C1C=C(O)C(=O)O1**

ion formed	atom	proton affinity (eV)
O=C1OC(=[OH+])C=C1O	O	7.997
O=C1C=C([OH2+])C(=O)O1	O	6.364

**COCOC(=O)NCS(C)(=O)=O**

ion formed	atom	proton affinity (eV)
COCOC(=[OH+])NCS(C)(=O)=O	O	9.060
C[OH+]COC(=O)NCS(C)(=O)=O	O	8.828

**COC(=O)c1ccc2c(OC)c[nH]c2c1**

ion formed	atom	proton affinity (eV)
COC(=[OH+])c1ccc2c(OC)c[nH]c2c1	O	9.204
COC(=O)c1ccc2c([OH+]C)c[nH]c2c1	O	8.210